**Computed conformers of C#CCC(=O)/C=C(\O)OC (gas phase, atoms numbered as in the SMILES, hydrogens last, ±0.1 kcal/mol)**

conformer  shape                                                                                                  ΔE (kcal/mol)
1          C2-C3-C4-O5 178°; C3-C4-C6-C7 -180°; C6-C7-O8-H15 0°; C6-C7-O9-C10 0°; hydrogen bond O8-H···O5 1.55 Å  0.00
2          C2-C3-C4-O5 -2°; C3-C4-C6-C7 180°; C6-C7-O8-H15 0°; C6-C7-O9-C10 180°; hydrogen bond O8-H···O5 1.48 Å  1.09